Electron affinities of radicals, computed (isolated molecules, 298.15 K, from a machine-learned potential, ±0.4 kcal/mol)

radical: anion, electron affinity (kcal/mol)
C[Si](C)(C)[CH]C=O: C[Si](C)(C)[CH-]C=O, 52.3
CSCC([O])CCN: CSCC([O-])CCN, 57.5